Enthalpies of homolysis (calculated, gas phase, 298.15 K, from a machine-learned potential, ±0.5 kcal/mol)

**CC(C)(C)c1ccc(Br)o1**

bond: radicals formed, enthalpy of homolysis (kcal/mol)
C-C: [CH3] (methyl radical) + C[C](C)c1ccc(Br)o1, 73.1
C-C: C[C](C)C (tert-butyl radical) + Brc1cc[c]o1, 110.7
C-Br: CC(C)(C)c1cc[c]o1 + [Br] (bromine atom), 86.1
C-H: [CH2]C(C)(C)c1ccc(Br)o1 + [H] (hydrogen atom), 102.9
C-H: CC(C)(C)c1[c]cc(Br)o1 + [H] (hydrogen atom), 119.6
C-H: CC(C)(C)c1c[c]c(Br)o1 + [H] (hydrogen atom), 120.9

**CC(C)(C)c1ccc(C2CC2)o1**

C-C: [CH3] (methyl radical) + C[C](C)c1ccc(C2CC2)o1, 73.6
C-C: C[C](C)C (tert-butyl radical) + [c]1ccc(C2CC2)o1, 109.7
C-C: CC(C)(C)c1cc[c]o1 + [CH]1CC1, 121.5
C-H: [CH2]C(C)(C)c1ccc(C2CC2)o1 + [H] (hydrogen atom), 102.9
C-H: CC(C)(C)c1[c]cc(C2CC2)o1 + [H] (hydrogen atom), 119.4
C-H: CC(C)(C)c1c[c]c(C2CC2)o1 + [H] (hydrogen atom), 119.8
C-H: CC(C)(C)c1ccc([C]2CC2)o1 + [H] (hydrogen atom), 95.9
C-H: CC(C)(C)c1ccc(C2[CH]C2)o1 + [H] (hydrogen atom), 108.6

**CC(C)(C)c1ccc(Cl)o1**

C-C: [CH3] (methyl radical) + C[C](C)c1ccc(Cl)o1, 73.0
C-C: C[C](C)C (tert-butyl radical) + Clc1cc[c]o1, 110.7
C-Cl: CC(C)(C)c1cc[c]o1 + [Cl] (chlorine atom), 101.2
C-H: [CH2]C(C)(C)c1ccc(Cl)o1 + [H] (hydrogen atom), 102.9
C-H: CC(C)(C)c1[c]cc(Cl)o1 + [H] (hydrogen atom), 119.6
C-H: CC(C)(C)c1c[c]c(Cl)o1 + [H] (hydrogen atom), 121.0

**CC(C)(C)c1ccc(N=[N+]=[N-])o1**

C-C: [CH3] (methyl radical) + C[C](C)c1ccc(N=[N+]=[N-])o1, 73.0
C-C: C[C](C)C (tert-butyl radical) + [N-]=[N+]=Nc1cc[c]o1, 110.9
C-N: CC(C)(C)c1cc[c]o1 + [N]=[N+]=[N-], 94.0
C-H: [CH2]C(C)(C)c1ccc(N=[N+]=[N-])o1 + [H] (hydrogen atom), 102.8
C-H: CC(C)(C)c1[c]cc(N=[N+]=[N-])o1 + [H] (hydrogen atom), 119.8
C-H: CC(C)(C)c1c[c]c(N=[N+]=[N-])o1 + [H] (hydrogen atom), 121.3

**CC(C)(C)c1ccc(S(C)(=O)=O)o1**

C-C: [CH3] (methyl radical) + C[C](C)c1ccc(S(C)(=O)=O)o1, 73.2
C-C: C[C](C)C (tert-butyl radical) + CS(=O)(=O)c1cc[c]o1, 111.1
C-S: CC(C)(C)c1cc[c]o1 + C[S](=O)=O, 87.2
C-S: CC(C)(C)c1ccc([S](=O)=O)o1 + [CH3] (methyl radical), 72.9
C-H: [CH2]C(C)(C)c1ccc(S(C)(=O)=O)o1 + [H] (hydrogen atom), 103.1
C-H: CC(C)(C)c1[c]cc(S(C)(=O)=O)o1 + [H] (hydrogen atom), 120.0
C-H: CC(C)(C)c1c[c]c(S(C)(=O)=O)o1 + [H] (hydrogen atom), 121.4
C-H: [CH2]S(=O)(=O)c1ccc(C(C)(C)C)o1 + [H] (hydrogen atom), 103.9

**CC(C)(C)c1ccco1 (2-tert-butylfuran)**

C-C: [CH3] (methyl radical) + C[C](C)c1ccco1, 73.5
C-C: C[C](C)C (tert-butyl radical) + [c]1ccco1, 109.5
C-H: [CH2]C(C)(C)c1ccco1 + [H] (hydrogen atom), 102.8
C-H: CC(C)(C)c1[c]cco1 + [H] (hydrogen atom), 119.6
C-H: CC(C)(C)c1c[c]co1 + [H] (hydrogen atom), 119.6
C-H: CC(C)(C)c1cc[c]o1 + [H] (hydrogen atom), 119.5

**CC(C)c1ccc(-c2ccc(C#N)cc2)o1**

C-C: [CH3] (methyl radical) + C[CH]c1ccc(-c2ccc(C#N)cc2)o1, 72.1
C-C: C[CH]C (isopropyl radical) + N#Cc1ccc(-c2cc[c]o2)cc1, 111.6
C-C: CC(C)c1cc[c]o1 + N#Cc1cc[c]cc1, 128.7
C-C: CC(C)c1ccc(-c2cc[c]cc2)o1 + [C]#N, 134.6
C-H: [CH2]C(C)c1ccc(-c2ccc(C#N)cc2)o1 + [H] (hydrogen atom), 102.7
C-H: C[C](C)c1ccc(-c2ccc(C#N)cc2)o1 + [H] (hydrogen atom), 80.8
C-H: CC(C)c1[c]cc(-c2ccc(C#N)cc2)o1 + [H] (hydrogen atom), 120.0
C-H: CC(C)c1c[c]c(-c2ccc(C#N)cc2)o1 + [H] (hydrogen atom), 119.4
C-H: CC(C)c1ccc(-c2[c]cc(C#N)cc2)o1 + [H] (hydrogen atom), 113.6
C-H: CC(C)c1ccc(-c2c[c]c(C#N)cc2)o1 + [H] (hydrogen atom), 114.4

**CC(C)c1ccc(B(O)O)o1**

C-C: [CH3] (methyl radical) + C[CH]c1ccc(B(O)O)o1, 73.6
C-C: C[CH]C (isopropyl radical) + OB(O)c1cc[c]o1, 110.3
C-B: CC(C)c1cc[c]o1 + O[B]O, 129.1
B-O: CC(C)c1ccc([B]O)o1 + [OH] (hydroxyl radical), 149.8
C-H: [CH2]C(C)c1ccc(B(O)O)o1 + [H] (hydrogen atom), 102.5
C-H: C[C](C)c1ccc(B(O)O)o1 + [H] (hydrogen atom), 82.3
C-H: CC(C)c1[c]cc(B(O)O)o1 + [H] (hydrogen atom), 119.6
C-H: CC(C)c1c[c]c(B(O)O)o1 + [H] (hydrogen atom), 119.6
O-H: CC(C)c1ccc(B([O])O)o1 + [H] (hydrogen atom), 118.1